## Isomers, computed (gas phase, 298.15 K)

### C16H28N4O3 (±4 kJ/mol)

| isomer | enthalpy above the lowest of these (kJ/mol) |
| --- | --- |
| CC(=O)N[C@H]1NN(CC(=O)[C@H]2CC[C@@H]2O)[C@H]2CCC[C@@H](N)C[C@@H]12 | 0 |
| C#CON(C)[C@H]1O[C@H]2NCC[C@@H](N(C)[C@H]3C[N@@]3C)[C@H]2[C@@H]1OCC | 505 |

### C11H12N2O (±3 kJ/mol)

| isomer | enthalpy above the lowest of these (kJ/mol) |
| --- | --- |
| CC(C)c1nc2ccc(C=O)cc2[nH]1 | 0 |
| CCCC(=O)Nc1cccc(C#N)c1 | 17 |
| COc1c[nH]c(Cc2ccccc2)n1 | 85 |
| OCc1ccc2nc(C3CC3)[nH]c2c1 | 99 |
| NC(=O)/C=C\[C@H]1C[C@@H]1c1ccncc1 | 134 |

### C11H15PS (±1 kJ/mol)

| isomer | enthalpy above the lowest of these (kJ/mol) |
| --- | --- |
| CP(C)/C=C/[C@H]1C[C@H]1c1cccs1 | 0 |
| CP(C)/C=C/[C@H]1C[C@@H]1c1cccs1 | 1 |
| CP(C)/C=C\[C@H]1C[C@@H]1c1cccs1 | 3 |
| CP(C)/C=C\[C@H]1C[C@H]1c1cccs1 | 3 |

### C9H20N2 (±0.9 kJ/mol)

| isomer | enthalpy above the lowest of these (kJ/mol) |
| --- | --- |
| CCC[C@H]1CNCC[C@]1(C)N | 0 |
| CCC[C@H]1CNCC[C@@]1(C)N | 0 |